**Reaction enthalpies from bond strengths, computed (gas phase, 298.15 K, bond dissociation enthalpies in kcal/mol, ±0.5 kcal/mol)**

Cc1ccc(Br)cc1 + hydrogen, [H][H] -> methane, C + bromobenzene, Brc1ccccc1; broken C-C in Cc1ccc(Br)cc1 103.9, H-H in hydrogen, [H][H] 104.1; formed C-H in methane, C 104.7, C-H in bromobenzene, Brc1ccccc1 113.4; ΔH 208.0 - 218.1 = -10.1 kcal/mol